## Reaction energies, calculated (isolated molecules, 298.15 K, ±0.4 to 0.7 kcal/mol)

{"reaction": "O=[N+]([O-])c1cccc(B(O)O)c1 + water (O) -> dihydroxyborylbenzene (OB(O)c1ccccc1) + nitric acid (O[N+](=O)[O-])", "reaction_enthalpy_kcal_per_mol": 30.8, "gibbs_energy_of_reaction_kcal_per_mol": 29.4}
{"reaction": "O=[N+]([O-])c1ccc(B(O)O)cc1 + water (O) -> dihydroxyborylbenzene (OB(O)c1ccccc1) + nitric acid (O[N+](=O)[O-])", "reaction_enthalpy_kcal_per_mol": 30.1, "gibbs_energy_of_reaction_kcal_per_mol": 28.9}
{"reaction": "OB(O)c1cccc(Cl)c1 + hydrogen chloride (Cl) -> dihydroxyborylbenzene (OB(O)c1ccccc1) + chlorine (ClCl)", "reaction_enthalpy_kcal_per_mol": 29.5, "gibbs_energy_of_reaction_kcal_per_mol": 29.0}
{"reaction": "OB(O)c1ccccc1Cl + hydrogen chloride (Cl) -> dihydroxyborylbenzene (OB(O)c1ccccc1) + chlorine (ClCl)", "reaction_enthalpy_kcal_per_mol": 30.9, "gibbs_energy_of_reaction_kcal_per_mol": 30.0}
{"reaction": "NC(=S)C(S)Cl + hydrogen chloride (Cl) -> NC(=S)CS + chlorine (ClCl)", "reaction_enthalpy_kcal_per_mol": 25.3, "gibbs_energy_of_reaction_kcal_per_mol": 24.6}
{"reaction": "CCS + NC=S -> NC(=S)CS + methane (C)", "reaction_enthalpy_kcal_per_mol": -8.3, "gibbs_energy_of_reaction_kcal_per_mol": -6.1}
{"reaction": "CC(=O)NCS(C)(=O)=O -> CC(=O)N=CS(C)(=O)=O + hydrogen ([H][H])", "reaction_enthalpy_kcal_per_mol": 41.8, "gibbs_energy_of_reaction_kcal_per_mol": 33.6}
{"reaction": "CS(=O)(=O)C=NC(=O)CCl + hydrogen chloride (Cl) -> CC(=O)N=CS(C)(=O)=O + chlorine (ClCl)", "reaction_enthalpy_kcal_per_mol": 23.0, "gibbs_energy_of_reaction_kcal_per_mol": 22.1}
{"reaction": "ethane (CC) + CS(=O)(=O)C=NC=O -> CC(=O)N=CS(C)(=O)=O + methane (C)", "reaction_enthalpy_kcal_per_mol": -11.9, "gibbs_energy_of_reaction_kcal_per_mol": -10.5}
{"reaction": "CC(=O)N=CS(=O)(=O)CCl + hydrogen chloride (Cl) -> CC(=O)N=CS(C)(=O)=O + chlorine (ClCl)", "reaction_enthalpy_kcal_per_mol": 20.7, "gibbs_energy_of_reaction_kcal_per_mol": 20.8}
{"reaction": "methanol (CO) + O=C(O)CCCCS -> COC(=O)CCCCS + water (O)", "reaction_enthalpy_kcal_per_mol": -4.6, "gibbs_energy_of_reaction_kcal_per_mol": -3.7}
{"reaction": "CCCC(=O)OC + CCS -> COC(=O)CCCCS + methane (C)", "reaction_enthalpy_kcal_per_mol": -2.8, "gibbs_energy_of_reaction_kcal_per_mol": -0.8}
{"reaction": "COC(=O)CCC(Cl)CS + hydrogen chloride (Cl) -> COC(=O)CCCCS + chlorine (ClCl)", "reaction_enthalpy_kcal_per_mol": 31.5, "gibbs_energy_of_reaction_kcal_per_mol": 30.6}
{"reaction": "CCCCCS + methyl formate (COC=O) -> COC(=O)CCCCS + methane (C)", "reaction_enthalpy_kcal_per_mol": -9.8, "gibbs_energy_of_reaction_kcal_per_mol": -7.5}
{"reaction": "C=CCF -> fluoromethylacetylene (C#CCF) + hydrogen ([H][H])", "reaction_enthalpy_kcal_per_mol": 43.5, "gibbs_energy_of_reaction_kcal_per_mol": 34.5}
{"reaction": "propyne (C#CC) + fluoromethane (CF) -> fluoromethylacetylene (C#CCF) + methane (C)", "reaction_enthalpy_kcal_per_mol": -0.3, "gibbs_energy_of_reaction_kcal_per_mol": 0.0}
{"reaction": "C#CC(F)Cl + hydrogen chloride (Cl) -> fluoromethylacetylene (C#CCF) + chlorine (ClCl)", "reaction_enthalpy_kcal_per_mol": 27.1, "gibbs_energy_of_reaction_kcal_per_mol": 26.7}
{"reaction": "acetylene (C#C) + CCF -> fluoromethylacetylene (C#CCF) + methane (C)", "reaction_enthalpy_kcal_per_mol": -1.6, "gibbs_energy_of_reaction_kcal_per_mol": -1.8}
{"reaction": "CCC(Cl)CCC(C)=O + hydrogen chloride (Cl) -> CCCCCC(C)=O + chlorine (ClCl)", "reaction_enthalpy_kcal_per_mol": 33.3, "gibbs_energy_of_reaction_kcal_per_mol": 32.2}
{"reaction": "propane (CCC) + CCCC(C)=O -> CCCCCC(C)=O + methane (C)", "reaction_enthalpy_kcal_per_mol": -2.8, "gibbs_energy_of_reaction_kcal_per_mol": -1.4}
{"reaction": "CCCCCC(C)=NC + water (O) -> CCCCCC(C)=O + methylamine (CN)", "reaction_enthalpy_kcal_per_mol": -0.7, "gibbs_energy_of_reaction_kcal_per_mol": -1.9}
{"reaction": "CCCCCC(C)=NO + water (O) -> CCCCCC(C)=O + hydroxylamine (NO)", "reaction_enthalpy_kcal_per_mol": 10.4, "gibbs_energy_of_reaction_kcal_per_mol": 8.9}
{"reaction": "C=CCN=CCCC -> C#CCN=CCCC + hydrogen ([H][H])", "reaction_enthalpy_kcal_per_mol": 42.3, "gibbs_energy_of_reaction_kcal_per_mol": 33.1}
{"reaction": "acetylene (C#C) + CCCC=NCC -> C#CCN=CCCC + methane (C)", "reaction_enthalpy_kcal_per_mol": -4.0, "gibbs_energy_of_reaction_kcal_per_mol": -4.0}
{"reaction": "C#CCNCCCC -> C#CCN=CCCC + hydrogen ([H][H])", "reaction_enthalpy_kcal_per_mol": 21.3, "gibbs_energy_of_reaction_kcal_per_mol": 12.5}
{"reaction": "C#CCN=CC + propane (CCC) -> C#CCN=CCCC + methane (C)", "reaction_enthalpy_kcal_per_mol": -2.5, "gibbs_energy_of_reaction_kcal_per_mol": -0.9}
{"reaction": "CC(C)(CCl)CCON=O + hydrogen chloride (Cl) -> CC(C)(C)CCON=O + chlorine (ClCl)", "reaction_enthalpy_kcal_per_mol": 29.0, "gibbs_energy_of_reaction_kcal_per_mol": 27.7}
{"reaction": "CC(C)(C)C(Cl)CON=O + hydrogen chloride (Cl) -> CC(C)(C)CCON=O + chlorine (ClCl)", "reaction_enthalpy_kcal_per_mol": 28.9, "gibbs_energy_of_reaction_kcal_per_mol": 27.8}
{"reaction": "ethane (CC) + CC(C)CCON=O -> CC(C)(C)CCON=O + methane (C)", "reaction_enthalpy_kcal_per_mol": -4.3, "gibbs_energy_of_reaction_kcal_per_mol": -3.2}
{"reaction": "CC(C)(C)CCO + O=NO -> CC(C)(C)CCON=O + water (O)", "reaction_enthalpy_kcal_per_mol": -6.3, "gibbs_energy_of_reaction_kcal_per_mol": -5.0}